Bond dissociation enthalpies, calculated (gas phase, 298.15 K, from a machine-learned potential, ±2 kJ/mol):

OCSCCl

bond: radicals formed | bond dissociation enthalpy (kJ/mol)
C-O: [OH] (hydroxyl radical) + [CH2]SCCl | 374
C-S: [CH2]O + [S]CCl | 308
C-S: OC[S] + [CH2]Cl | 301
C-Cl: [CH2]SCO + [Cl] (chlorine atom) | 322
O-H: [O]CSCCl + [H] (hydrogen atom) | 445
C-H: O[CH]SCCl + [H] (hydrogen atom) | 386
C-H: OCS[CH]Cl + [H] (hydrogen atom) | 391

CC(C)(C=O)CCc1ccccc1

C-C: [CH3] (methyl radical) + C[C](C=O)CCc1ccccc1 | 315
C-C: C[C](C)CCc1ccccc1 + [CH]=O (formyl radical) | 337
C-C: C[C](C)C=O + [CH2]Cc1ccccc1 | 318
C-C: [CH2]C(C)(C)C=O + [CH2]c1ccccc1 (benzyl radical) | 322
C-C: [CH2]CC(C)(C)C=O + [c]1ccccc1 (phenyl radical) | 429
C-H: [CH2]C(C)(C=O)CCc1ccccc1 + [H] (hydrogen atom) | 425
C-H: CC(C)([C]=O)CCc1ccccc1 + [H] (hydrogen atom) | 372
C-H: CC(C)([CH]Cc1ccccc1)C=O + [H] (hydrogen atom) | 411
C-H: CC(C)(C=O)C[CH]c1ccccc1 + [H] (hydrogen atom) | 366
C-H: CC(C)(C=O)CCc1[c]cccc1 + [H] (hydrogen atom) | 471
C-H: CC(C)(C=O)CCc1c[c]ccc1 + [H] (hydrogen atom) | 471
C-H: CC(C)(C=O)CCc1cc[c]cc1 + [H] (hydrogen atom) | 473

CCc1cc(C(N)=O)nc(CC)n1

C-C: [CH3] (methyl radical) + [CH2]c1cc(C(N)=O)nc(CC)n1 | 335
C-C: [CH2]C (ethyl radical) + CCc1n[c]cc(C(N)=O)n1 | 418
C-C: CCc1c[c]nc(CC)n1 + N[C]=O | 412
C-N: CCc1cc([C]=O)nc(CC)n1 + [NH2] (amino radical) | 443
C-C: CCc1cc(C(N)=O)n[c]n1 + [CH2]C (ethyl radical) | 426
C-C: [CH2]c1nc(CC)cc(C(N)=O)n1 + [CH3] (methyl radical) | 337
C-H: [CH2]Cc1cc(C(N)=O)nc(CC)n1 + [H] (hydrogen atom) | 427
C-H: C[CH]c1cc(C(N)=O)nc(CC)n1 + [H] (hydrogen atom) | 368
C-H: CCc1[c]c(C(N)=O)nc(CC)n1 + [H] (hydrogen atom) | 488
N-H: CCc1cc(C([NH])=O)nc(CC)n1 + [H] (hydrogen atom) | 488
C-H: C[CH]c1nc(CC)cc(C(N)=O)n1 + [H] (hydrogen atom) | 371
C-H: [CH2]Cc1nc(CC)cc(C(N)=O)n1 + [H] (hydrogen atom) | 428

c1cc(CCCC23CCCCCC2COC3)ncn1

C-C: [c]1ccncn1 + [CH2]CCC12CCCCCC1COC2 | 422
C-C: [CH2]c1ccncn1 + [CH2]CC12CCCCCC1COC2 | 336
C-C: [CH2]Cc1ccncn1 + [CH2]C12CCCCCC1COC2 | 378
C-C: [CH2]CCc1ccncn1 + C1CC[C]2COCC2CC1 | 354
C-H: [c]1cc(CCCC23CCCCCC2COC3)ncn1 + [H] (hydrogen atom) | 446
C-H: [c]1cncnc1CCCC12CCCCCC1COC2 + [H] (hydrogen atom) | 476
C-H: [CH](CCC12CCCCCC1COC2)c1ccncn1 + [H] (hydrogen atom) | 373
C-H: [CH](Cc1ccncn1)CC12CCCCCC1COC2 + [H] (hydrogen atom) | 416
C-H: [CH](CCc1ccncn1)C12CCCCCC1COC2 + [H] (hydrogen atom) | 413
C-H: [CH]1CCCCC2COCC12CCCc1ccncn1 + [H] (hydrogen atom) | 405
C-H: [CH]1CCCC2COCC2(CCCc2ccncn2)C1 + [H] (hydrogen atom) | 407
C-H: [CH]1CCC2COCC2(CCCc2ccncn2)CC1 + [H] (hydrogen atom) | 412
C-H: [CH]1CCCC2(CCCc3ccncn3)COCC2C1 + [H] (hydrogen atom) | 409
C-H: [CH]1CCCCC2(CCCc3ccncn3)COCC12 + [H] (hydrogen atom) | 405
C-H: c1cc(CCCC23CCCCC[C]2COC3)ncn1 + [H] (hydrogen atom) | 397
C-H: [CH]1OCC2(CCCc3ccncn3)CCCCCC12 + [H] (hydrogen atom) | 396
C-H: [CH]1OCC2CCCCCC12CCCc1ccncn1 + [H] (hydrogen atom) | 400
C-H: [c]1nccc(CCCC23CCCCCC2COC3)n1 + [H] (hydrogen atom) | 453